## Acidities of C=CC(F)C=O (computed, gas phase, 298.15 K, from a machine-learned potential, ±1.8 kJ/mol)

ion formed: atom | deprotonation enthalpy (kJ/mol)
C=C[C-](F)C=O: C | 1444.9